**Reaction thermochemistry, calculated (gas phase, 298.15 K, ±1.8 kJ/mol)**

reaction: type | reaction enthalpy (kJ/mol)
C=C=CSC + Br ⇌ CSC=C(C)Br: addition of hydrogen bromide to the C=C bond | -121.7
C=C=CSC + Br ⇌ CSC=CCBr: addition of hydrogen bromide to the C=C bond | -112.0